## Tautomeric equilibria (calculated, isolated molecules, 298.15 K, from a machine-learned potential, ±0.02 eV)

tautomer A                  tautomer B                   ΔH (A to B) (eV)  ΔG (A to B) (eV)
C=CC(NC=CC1CO1)c1ccncc1     C=CC(N=CCC1CO1)c1ccncc1      -0.088            -0.107
NCc1cc(N)[nH]n1             N=c1cc(CN)[nH][nH]1          0.740             0.784
NCc1cc(N)[nH]n1             N=C1CC(CN)=NN1               0.470             0.488
NCc1cc(N)[nH]n1             NCC1=NN=C(N)C1               0.468             0.485
NCc1cc(N)[nH]n1             NCc1cc(N)n[nH]1              -0.147            -0.119
CC(=O)Nc1cccc(CC(F)(F)F)c1  CC(O)=Nc1cccc(CC(F)(F)F)c1   0.410             0.434
CC(=O)Nc1cccc(CC(F)(F)F)c1  C=C(O)Nc1cccc(CC(F)(F)F)c1   1.034             1.058
C#Cc1cccc(OC(C)=O)c1Br      C#Cc1cccc(OC(=C)O)c1Br       1.077             1.097
CC(C)C1COC([N+](=O)[O-])C1  CC(C)C1C=C([NH+]([O-])O)OC1  1.647             1.618
CC(C)C1COC([N+](=O)[O-])C1  CC(C)C1COC(=[N+]([O-])O)C1   0.650             0.640
CC(=O)NC1CCC(C(N)=O)C1=O    CC(=O)NC1CCC(=C(N)O)C1=O     0.198             0.196
CC(=O)NC1CCC(C(N)=O)C1=O    CC(O)=NC1CCC(C(N)=O)C1=O     0.536             0.581
CC(=O)NC1CCC(C(N)=O)C1=O    CC(O)=NC1=C(O)C(C(=N)O)CC1   1.398             1.450
CC(=O)NC1CCC(C(N)=O)C1=O    C=C(O)NC1CCC(C(N)=O)C1=O     1.060             1.095
CC(=O)Oc1cccc(C=CCN)c1      C=C(O)Oc1cccc(C=CCN)c1       1.103             1.132
CC(C)(C)CC=CC(=O)CC(F)(F)F  CC(C)(C)C=CCC(O)=CC(F)(F)F   0.438             0.440
CC(C)(C)CC=CC(=O)CC(F)(F)F  CC(C)(C)C=CC=C(O)CC(F)(F)F   0.295             0.289
CC(C)(C)CC=CC(=O)CC(F)(F)F  CC(C)(C)C=CCC(=O)CC(F)(F)F   0.101             0.095
CC(C)(C)CC=CC(=O)CC(F)(F)F  CC(C)(C)CC=CC(O)=CC(F)(F)F   0.322             0.320